Conformers, calculated (gas phase, atoms numbered as in the SMILES, hydrogens last, machine-learned potential, ±0.004 eV)

CC(C)(C)[C@@H]1CCN(C2CC2)C(=O)C1

conformer  shape                                energy above the lowest (eV)
1          C1-C2-C5-C6 -63°; C7-N8-C9-C10 -65°  0.000
2          C1-C2-C5-C6 -69°; C7-N8-C9-C10 126°  0.026
3          C1-C2-C5-C6 69°; C7-N8-C9-C10 135°   0.089
4          C1-C2-C5-C6 71°; C7-N8-C9-C10 131°   0.099

CC(=O)NCNS(=O)(=O)c1cccc(Cl)c1

conformer  shape                                                                                         energy above the lowest (eV)
1          C1-C2-N4-C5 -173°; C2-N4-C5-N6 58°; N4-C5-N6-S7 70°; C5-N6-S7-O8 172°; N6-S7-C10-C11 -74°     0.000
2          C1-C2-N4-C5 -174°; C2-N4-C5-N6 66°; N4-C5-N6-S7 73°; C5-N6-S7-O8 -154°; N6-S7-C10-C11 75°     0.054
3          C1-C2-N4-C5 -173°; C2-N4-C5-N6 67°; N4-C5-N6-S7 72°; C5-N6-S7-O8 -151°; N6-S7-C10-C11 -105°   0.061
4          C1-C2-N4-C5 175°; C2-N4-C5-N6 -65°; N4-C5-N6-S7 -154°; C5-N6-S7-O8 -180°; N6-S7-C10-C11 -85°  0.122

ONC(F)(F)CO[C@@H]1CO1

conformer  shape                                                                                                                      energy above the lowest (eV)
1          H11-O1-N2-C3 115°; O1-N2-C3-F4 172°; N2-C3-C6-O7 64°; C3-C6-O7-C8 -89°; C6-O7-C8-C9 165°; hydrogen bond N2-H···O10 2.10 Å  0.000
2          H11-O1-N2-C3 -114°; O1-N2-C3-F4 73°; N2-C3-C6-O7 -54°; C3-C6-O7-C8 172°; C6-O7-C8-C9 146°                                  0.053
3          H11-O1-N2-C3 103°; O1-N2-C3-F4 43°; N2-C3-C6-O7 60°; C3-C6-O7-C8 -106°; C6-O7-C8-C9 163°; hydrogen bond O1-H···O10 1.87 Å  0.066
4          H11-O1-N2-C3 111°; O1-N2-C3-F4 -69°; N2-C3-C6-O7 -57°; C3-C6-O7-C8 177°; C6-O7-C8-C9 142°                                  0.071
5          H11-O1-N2-C3 121°; O1-N2-C3-F4 64°; N2-C3-C6-O7 -50°; C3-C6-O7-C8 -180°; C6-O7-C8-C9 146°                                  0.116

N#C/C=C(/O)COC(F)(F)F

conformer  shape                                                                                                     energy above the lowest (eV)
1          C3-C4-O5-H13 168°; C3-C4-C6-O7 -149°; C4-C6-O7-C8 -164°; C6-O7-C8-F9 63°; hydrogen bond O5-H···O7 2.07 Å  0.000
2          C3-C4-O5-H13 -171°; C3-C4-C6-O7 152°; C4-C6-O7-C8 -92°; C6-O7-C8-F9 57°; hydrogen bond O5-H···O7 2.12 Å   0.009
3          C3-C4-O5-H13 4°; C3-C4-C6-O7 -116°; C4-C6-O7-C8 -168°; C6-O7-C8-F9 -58°                                   0.086

N#C/C=C(\O)COC(F)(F)F

conformer  shape                                                                   energy above the lowest (eV)
1          C3-C4-O5-H13 0°; C3-C4-C6-O7 0°; C4-C6-O7-C8 180°; C6-O7-C8-F9 -60°     0.000
2          C3-C4-O5-H13 0°; C3-C4-C6-O7 0°; C4-C6-O7-C8 107°; C6-O7-C8-F9 -176°    0.020
3          C3-C4-O5-H13 -3°; C3-C4-C6-O7 115°; C4-C6-O7-C8 170°; C6-O7-C8-F9 -62°  0.067
4          C3-C4-O5-H13 -3°; C3-C4-C6-O7 122°; C4-C6-O7-C8 -94°; C6-O7-C8-F9 -62°  0.081
5          C3-C4-O5-H13 -2°; C3-C4-C6-O7 80°; C4-C6-O7-C8 73°; C6-O7-C8-F9 170°    0.136

Cc1nc(C(=O)CNO)nn1C=O

conformer  shape                                                                                                                          energy above the lowest (eV)
1          N3-C4-C5-O6 -167°; C4-C5-C7-N8 48°; C5-C7-N8-O9 46°; C7-N8-O9-H20 120°; N10-N11-C12-O13 -180°; hydrogen bond N8-H···N3 2.23 Å  0.000
2          N3-C4-C5-O6 178°; C4-C5-C7-N8 175°; C5-C7-N8-O9 73°; C7-N8-O9-H20 -98°; N10-N11-C12-O13 -180°                                  0.009
3          N3-C4-C5-O6 9°; C4-C5-C7-N8 49°; C5-C7-N8-O9 46°; C7-N8-O9-H20 118°; N10-N11-C12-O13 -180°; hydrogen bond N8-H···N10 2.26 Å    0.029
4          N3-C4-C5-O6 177°; C4-C5-C7-N8 -166°; C5-C7-N8-O9 -154°; C7-N8-O9-H20 -126°; N10-N11-C12-O13 -179°                              0.032
5          N3-C4-C5-O6 3°; C4-C5-C7-N8 -164°; C5-C7-N8-O9 -154°; C7-N8-O9-H20 -126°; N10-N11-C12-O13 -180°                                0.033